**Calculated reaction enthalpies from bond strengths (isolated molecules, 298.15 K, bond dissociation enthalpies in kcal/mol, machine-learned potential, ±0.6 kcal/mol)**

NCc1ccc(C(F)(F)F)cc1C=O + water, O -> formic acid, O=CO + NCc1ccc(C(F)(F)F)cc1
Broken: C-C in NCc1ccc(C(F)(F)F)cc1C=O 98.1, O-H in water, O 118.6
Formed: C-O in formic acid, O=CO 109.2, C-H in NCc1ccc(C(F)(F)F)cc1 113.1
ΔH = 216.7 - 222.3 = -5.6 kcal/mol

Nc1ccc(S)cc1C1CC1 + chlorine, ClCl -> Nc1cc(Cl)c(S)cc1C1CC1 + hydrogen chloride, Cl
Broken: C-H in Nc1ccc(S)cc1C1CC1 113.3, Cl-Cl in chlorine, ClCl 57.8
Formed: C-Cl in Nc1cc(Cl)c(S)cc1C1CC1 97.4, H-Cl in hydrogen chloride, Cl 103.0
ΔH = 171.1 - 200.4 = -29.3 kcal/mol